**Isomers (calculated, isolated molecules, 298.15 K)**

C7H7ClO (±0.19 kcal/mol)

isomer	enthalpy above the lowest of these (kcal/mol)
C#CC/C=C/C(=O)CCl	0.0
C#CC/C=C\C(=O)CCl	2.0

C8H13NO2 (±0.2 kcal/mol)

isomer	enthalpy above the lowest of these (kcal/mol)
CC(C)(C)/C=C/C=N/C(=O)O	0.0
CC(C)(C)/C=C/C=N\C(=O)O	1.6
CC(C)(C)/C=C\C=N\C(=O)O	5.2
CC(C)(C)/C=C\C=N/C(=O)O	7.1

C10H8N2O3 (±0.7 kcal/mol)

isomer	enthalpy above the lowest of these (kcal/mol)
CC(=O)Nc1ccc(C(=O)O)cc1C#N	0.0
N#CCC(=O)Nc1cccc(C(=O)O)c1	5.1
N#Cc1ccc(C/C(=N\O)C(=O)O)cc1	51.5
COc1ccc2ccc([N+](=O)[O-])nc2c1	91.8
C=C[C@@H](OC#N)c1ccc([N+](=O)[O-])cc1	125.7

C13H13F3O2 (±0.8 kcal/mol)

isomer	enthalpy above the lowest of these (kcal/mol)
O=C1[C@@H](Cc2ccccc2)CC[C@@H]1OC(F)(F)F	0.0
CO[C@@H]1CC[C@H](c2ccc(C(F)(F)F)cc2)C1=O	10.8
CC(C)(C=O)c1cccc(/C=C\OC(F)(F)F)c1	15.4

C15H24N2O3 (±0.3 kcal/mol)

isomer	enthalpy above the lowest of these (kcal/mol)
COC(=O)C1(C(=O)N[C@@H]2C[C@@H]3CCCC[C@H]3CN2)CC1	0.0
COC(=O)C1(C(=O)N[C@@H]2C[C@H]3CCCC[C@@H]3CN2)CC1	0.6
COC(=O)C1(C(=O)N[C@@H]2C[C@H]3CCCC[C@H]3CN2)CC1	1.4
COC(=O)C1(C(=O)N[C@@H]2C[C@@H]3CCCC[C@@H]3CN2)CC1	1.7

C6H10O5S (±0.2 kcal/mol)

isomer	enthalpy above the lowest of these (kcal/mol)
CO[C@@H]1C[C@@H](S(C)(=O)=O)OC1=O	0.0
CO[C@@H]1C[C@H](S(C)(=O)=O)OC1=O	2.7

C13H12BrF2N3O2S3 (±0.3 kcal/mol)

isomer	enthalpy above the lowest of these (kcal/mol)
CS(=O)(=O)[C@@H](c1nnns1)[C@@H](c1cc2c(cc1Br)CCS2)C(F)F	0.0
CS(=O)(=O)[C@@H](c1nnns1)[C@H](c1cc2c(cc1Br)CCS2)C(F)F	1.6

C16H29NO2S (±0.3 kcal/mol)

isomer	enthalpy above the lowest of these (kcal/mol)
CC(C)[C@@H]1CC[C@@H]2O[C@@H]3CCCCC[C@@H]3[C@@H]2S[C@H]1NO	0.0
CC(C)[C@@H]1CC[C@@H]2O[C@H]3CCCCC[C@@H]3[C@@H]2S[C@@H]1NO	2.6
CC(C)[C@@H]1CC[C@@H]2O[C@H]3CCCCC[C@H]3[C@@H]2S[C@H]1NO	2.7
CC(C)[C@@H]1CC[C@@H]2O[C@H]3CCCCC[C@@H]3[C@@H]2S[C@H]1NO	2.9